A relaxed molecule: computed positions (nm); atoms in the order of the SMILES, hydrogens last

CC(C)(C)[C@H]1C(=O)N[C@H]1Br

atom	x (nm)	y (nm)	z (nm)
C1	-0.0461	-0.1465	0.1298
C2	-0.0585	-0.0378	0.0227
C3	-0.0640	-0.1058	-0.1141
C4	-0.1854	0.0432	0.0484
C5	0.0648	0.0516	0.0391
C6	0.2003	-0.0036	-0.0096
O7	0.2650	-0.1030	0.0078
N8	0.2239	0.1106	-0.0827
C9	0.1017	0.1762	-0.0475
Br10	-0.0066	0.2291	-0.2020
H11	-0.0467	-0.1031	0.2300
H12	0.0463	-0.2031	0.1175
H13	-0.1303	-0.2154	0.1223
H14	0.0254	-0.1657	-0.1312
H15	-0.1501	-0.1727	-0.1173
H16	-0.0740	-0.0342	-0.1953
H17	-0.1814	0.0913	0.1464
H18	-0.2003	0.1201	-0.0271
H19	-0.2721	-0.0228	0.0472
H20	0.0725	0.0802	0.1443
H21	0.3032	0.1422	-0.1361
H22	0.1125	0.2692	0.0073

Double bond: C6=O7

Angles: C1–C2–C3 108°, C1–C2–C4 109°, C1–C2–C5 106°, C3–C2–C4 111°, C3–C2–C5 113°, C4–C2–C5 110°, C2–C5–C6 118°, C2–C5–C9 127°, C6–C5–C9 84°, C5–C6–O7 136°, C5–C6–N8 91°, O7–C6–N8 132°, C6–N8–C9 96°, C5–C9–N8 88°, C5–C9–Br10 121°, N8–C9–Br10 114°